## Calculated conformers (gas phase, atoms numbered as in the SMILES, hydrogens last, ±0.4 kJ/mol)

### C#C[C@H]1CC[C@@H]([C@H]2CO2)C1

{"conformer": "1", "shape": "C5-C6-C7-C8 -145°", "energy_above_the_lowest_kj_per_mol": 0.0}
{"conformer": "2", "shape": "C5-C6-C7-C8 89°", "energy_above_the_lowest_kj_per_mol": 0.5}
{"conformer": "3", "shape": "C5-C6-C7-C8 -144°", "energy_above_the_lowest_kj_per_mol": 3.0}
{"conformer": "4", "shape": "C5-C6-C7-C8 -20°", "energy_above_the_lowest_kj_per_mol": 3.6}

### C#C[C@H]1CC[C@H](C=O)C1

{"conformer": "1", "shape": "C5-C6-C7-O8 -112°", "energy_above_the_lowest_kj_per_mol": 0.0}
{"conformer": "2", "shape": "C5-C6-C7-O8 -7°", "energy_above_the_lowest_kj_per_mol": 0.3}
{"conformer": "3", "shape": "C5-C6-C7-O8 -118°", "energy_above_the_lowest_kj_per_mol": 1.1}
{"conformer": "4", "shape": "C5-C6-C7-O8 113°", "energy_above_the_lowest_kj_per_mol": 3.2}

19
C#C[C@H]1CC[C@H](C=O)C1 conformer 1, 0.0 kJ/mol
C -2.08 -2.13 1.24
C -1.35 -1.67 0.40
C -0.45 -1.08 -0.59
C -0.92 0.32 -1.00
C -0.49 1.18 0.18
C 0.91 0.63 0.54
C 1.95 1.53 -0.10
O 2.68 1.22 -1.00
C 0.95 -0.81 0.00
H -2.73 -2.56 1.97
H -0.39 -1.75 -1.45
H -1.99 0.37 -1.20
H -0.38 0.62 -1.90
H -1.17 1.03 1.02
H -0.48 2.25 -0.04
H 1.07 0.69 1.61
H 1.98 2.55 0.32
H 1.70 -0.87 -0.79
H 1.20 -1.53 0.77

19
C#C[C@H]1CC[C@H](C=O)C1 conformer 2, 0.3 kJ/mol
C -1.51 -1.45 2.86
C -0.90 -1.11 1.87
C -0.19 -0.67 0.67
C -1.00 -0.79 -0.62
C -0.24 0.08 -1.63
C 0.57 1.09 -0.78
C 2.06 0.91 -0.90
O 2.62 0.01 -1.48
C 0.17 0.82 0.69
H -2.03 -1.75 3.73
H 0.73 -1.26 0.57
H -2.00 -0.39 -0.44
H -1.11 -1.82 -0.95
H 0.46 -0.52 -2.21
H -0.91 0.59 -2.32
H 0.36 2.13 -1.04
H 2.66 1.67 -0.37
H 0.96 1.06 1.40
H -0.71 1.40 0.95

19
C#C[C@H]1CC[C@H](C=O)C1 conformer 3, 1.1 kJ/mol
C -2.68 -1.93 -1.33
C -1.86 -1.13 -0.94
C -0.86 -0.20 -0.44
C -0.87 -0.03 1.09
C 0.48 0.62 1.41
C 1.40 0.29 0.20
C 1.79 1.58 -0.47
O 1.51 1.89 -1.61
C 0.59 -0.63 -0.71
H -3.40 -2.62 -1.68
H -1.02 0.78 -0.91
H -1.72 0.55 1.44
H -0.93 -1.02 1.54
H 0.90 0.24 2.35
H 0.37 1.70 1.53
H 2.33 -0.17 0.54
H 2.35 2.29 0.17
H 0.87 -0.53 -1.76
H 0.72 -1.67 -0.41

19
C#C[C@H]1CC[C@H](C=O)C1 conformer 4, 3.2 kJ/mol
C -1.85 2.97 -0.84
C -1.08 2.05 -0.70
C -0.15 0.94 -0.52
C 0.68 1.00 0.77
C 1.25 -0.41 0.85
C 0.07 -1.32 0.45
C 0.57 -2.51 -0.32
O 0.53 -3.65 0.06
C -0.86 -0.43 -0.42
H -2.54 3.77 -0.96
H 0.54 0.92 -1.37
H 0.01 1.20 1.61
H 1.44 1.78 0.74
H 2.06 -0.51 0.13
H 1.65 -0.67 1.83
H -0.45 -1.69 1.33
H 1.02 -2.26 -1.31
H -1.82 -0.31 0.08
H -1.05 -0.85 -1.40

### C#C[C@H]1CC[C@H](CC(C)=O)C1

{"conformer": "1", "shape": "C5-C6-C7-C8 69°; C6-C7-C8-C9 -175°", "energy_above_the_lowest_kj_per_mol": 0.0}
{"conformer": "2", "shape": "C5-C6-C7-C8 68°; C6-C7-C8-C9 -174°", "energy_above_the_lowest_kj_per_mol": 0.0}
{"conformer": "3", "shape": "C5-C6-C7-C8 -64°; C6-C7-C8-C9 179°", "energy_above_the_lowest_kj_per_mol": 0.1}
{"conformer": "4", "shape": "C5-C6-C7-C8 -59°; C6-C7-C8-C9 -178°", "energy_above_the_lowest_kj_per_mol": 0.3}
{"conformer": "5", "shape": "C5-C6-C7-C8 174°; C6-C7-C8-C9 173°", "energy_above_the_lowest_kj_per_mol": 0.9}

### C#C[C@H]1CC[C@@H](CC(C)=O)C1

{"conformer": "1", "shape": "C5-C6-C7-C8 -67°; C6-C7-C8-C9 170°", "energy_above_the_lowest_kj_per_mol": 0.0}
{"conformer": "2", "shape": "C5-C6-C7-C8 -175°; C6-C7-C8-C9 -174°", "energy_above_the_lowest_kj_per_mol": 0.7}
{"conformer": "3", "shape": "C5-C6-C7-C8 -175°; C6-C7-C8-C9 -173°", "energy_above_the_lowest_kj_per_mol": 1.2}
{"conformer": "4", "shape": "C5-C6-C7-C8 -69°; C6-C7-C8-C9 171°", "energy_above_the_lowest_kj_per_mol": 1.4}
{"conformer": "5", "shape": "C5-C6-C7-C8 59°; C6-C7-C8-C9 176°", "energy_above_the_lowest_kj_per_mol": 4.1}

### C#C[C@H]1CC[C@H](CN)C1

{"conformer": "1", "shape": "C5-C6-C7-N8 65°; C6-C7-N8-H19 -66°", "energy_above_the_lowest_kj_per_mol": 0.0}
{"conformer": "2", "shape": "C5-C6-C7-N8 63°; C6-C7-N8-H19 -58°", "energy_above_the_lowest_kj_per_mol": 0.0}
{"conformer": "3", "shape": "C5-C6-C7-N8 180°; C6-C7-N8-H19 -59°", "energy_above_the_lowest_kj_per_mol": 0.1}
{"conformer": "4", "shape": "C5-C6-C7-N8 -60°; C6-C7-N8-H19 -60°", "energy_above_the_lowest_kj_per_mol": 3.1}

### C#C[C@H]1CC[C@@H](CN)C1

{"conformer": "1", "shape": "C5-C6-C7-N8 62°; C6-C7-N8-H19 56°", "energy_above_the_lowest_kj_per_mol": 0.0}
{"conformer": "2", "shape": "C5-C6-C7-N8 -178°; C6-C7-N8-H19 177°", "energy_above_the_lowest_kj_per_mol": 0.6}
{"conformer": "3", "shape": "C5-C6-C7-N8 -63°; C6-C7-N8-H19 -58°", "energy_above_the_lowest_kj_per_mol": 1.3}
{"conformer": "4", "shape": "C5-C6-C7-N8 -63°; C6-C7-N8-H19 177°", "energy_above_the_lowest_kj_per_mol": 1.7}